**Conformers (calculated, gas phase, atoms numbered as in the SMILES, hydrogens last, machine-learned potential, ±0.4 kJ/mol)**

c1cc2cc(O[C@H]3CCC[C@@H]4COCC[C@@H]43)ccc2nn1:

| conformer | shape | ΔE (kJ/mol) |
| --- | --- | --- |
| 1 | C4-C5-O6-C7 -2°; C5-O6-C7-C8 76° | 0.00 |
| 2 | C4-C5-O6-C7 175°; C5-O6-C7-C8 77° | 7.54 |
| 3 | C4-C5-O6-C7 -1°; C5-O6-C7-C8 79° | 10.41 |
| 4 | C4-C5-O6-C7 -2°; C5-O6-C7-C8 83° | 12.05 |
| 5 | C4-C5-O6-C7 7°; C5-O6-C7-C8 -67° | 14.88 |

c1cc2cc(OCC3CCC3)ccc2cn1:

| conformer | shape | ΔE (kJ/mol) |
| --- | --- | --- |
| 1 | C4-C5-O6-C7 0°; C5-O6-C7-C8 180°; O6-C7-C8-C9 -53° | 0.00 |
| 2 | C4-C5-O6-C7 0°; C5-O6-C7-C8 178°; O6-C7-C8-C9 -174° | 0.30 |
| 3 | C4-C5-O6-C7 -1°; C5-O6-C7-C8 -80°; O6-C7-C8-C9 -67° | 4.42 |
| 4 | C4-C5-O6-C7 -180°; C5-O6-C7-C8 180°; O6-C7-C8-C9 -53° | 7.10 |

c1cc2cc(Oc3nnon3)ccc2cn1:

| conformer | shape | ΔE (kJ/mol) |
| --- | --- | --- |
| 1 | C4-C5-O6-C7 0°; C5-O6-C7-N8 179° | 0.00 |
| 2 | C4-C5-O6-C7 -122°; C5-O6-C7-N8 -174° | 2.03 |
| 3 | C4-C5-O6-C7 31°; C5-O6-C7-N8 50° | 4.32 |
| 4 | C4-C5-O6-C7 -131°; C5-O6-C7-N8 28° | 5.31 |

c1cc2cc(S[C@H]3CCNCS3)ccc2cn1:

| conformer | shape | ΔE (kJ/mol) |
| --- | --- | --- |
| 1 | C4-C5-S6-C7 -121°; C5-S6-C7-C8 51°; S6 on C7 axial | 0.00 |
| 2 | C4-C5-S6-C7 107°; C5-S6-C7-C8 172°; S6 on C7 axial | 0.41 |
| 3 | C4-C5-S6-C7 -91°; C5-S6-C7-C8 168°; S6 on C7 axial | 1.69 |
| 4 | C4-C5-S6-C7 69°; C5-S6-C7-C8 53°; S6 on C7 axial | 2.11 |
| 5 | C4-C5-S6-C7 -80°; C5-S6-C7-C8 -92°; S6 on C7 axial | 10.35 |